# Conformers (calculated, isolated molecules, atoms numbered as in the SMILES, hydrogens last, from a machine-learned potential, ±0.1 kcal/mol)

## CC#CC[P@@H][S@@](C)=O

conformer  shape                                 ΔE (kcal/mol)
1          C3-C4-P5-S6 96°; C4-P5-S6-C7 -83°     0.00
2          C3-C4-P5-S6 -152°; C4-P5-S6-C7 -82°   0.94
3          C3-C4-P5-S6 -59°; C4-P5-S6-C7 -173°   2.53
4          C3-C4-P5-S6 -169°; C4-P5-S6-C7 -177°  2.94
5          C3-C4-P5-S6 61°; C4-P5-S6-C7 157°     4.33

## CC#CC[P@@H][S@](C)=O

conformer  shape                                ΔE (kcal/mol)
1          C3-C4-P5-S6 78°; C4-P5-S6-C7 162°    0.00
2          C3-C4-P5-S6 78°; C4-P5-S6-C7 162°    0.01
3          C3-C4-P5-S6 -162°; C4-P5-S6-C7 162°  0.24
4          C3-C4-P5-S6 -36°; C4-P5-S6-C7 -68°   2.58
5          C3-C4-P5-S6 -92°; C4-P5-S6-C7 66°    3.06

## CC#CC[P@@H]c1ccc(N)cc1

conformer  shape                                                   ΔE (kcal/mol)
1          C3-C4-P5-C6 -48°; C4-P5-C6-C7 81°; C8-C9-N10-H21 26°    0.00
2          C3-C4-P5-C6 69°; C4-P5-C6-C7 -103°; C8-C9-N10-H21 -26°  0.63
3          C3-C4-P5-C6 -167°; C4-P5-C6-C7 68°; C8-C9-N10-H21 157°  0.65